Distorted molecules: calculated positions (Å) and forces (kJ/mol/Å, ±0.9); atoms in the order of the SMILES, hydrogens last

CP(C)CNC(=O)C[Si](C)(C)C

Energy above the relaxed shape: 158.2 kJ/mol

C1: at (-0.863, 2.379, 2.302); force (-120.9, -148.3, 241.3)
P2: at (0.601, 1.535, 3.003); force (-75.3, 32.4, 187.6)
C3: at (1.709, 1.544, 1.652); force (-5.2, 199.0, -308.4)
C4: at (0.003, -0.195, 3.041); force (14.3, -42.8, -365.6)
N5: at (-0.617, -0.733, 1.738); force (235.1, 36.5, 186.1)
C6: at (0.109, -1.412, 0.803); force (196.2, 42.2, 267.6)
O7: at (1.315, -1.616, 1.007); force (-66.7, 5.2, -37.1)
C8: at (-0.583, -1.866, -0.358); force (44.8, -70.6, -214.8)
Si9: at (-0.134, -0.802, -1.875); force (-289.0, 65.7, -74.0)
C10: at (-0.918, 0.957, -1.643); force (-3.8, -148.7, 71.1)
C11: at (1.640, -0.745, -2.174); force (-71.1, 765.2, 146.4)
C12: at (-1.029, -1.623, -3.378); force (90.6, 272.4, 19.9)
H13: at (-0.605, 3.377, 2.214); force (38.5, 201.8, -31.9)
H14: at (-1.724, 2.332, 3.078); force (126.6, -4.9, -136.0)
H15: at (-1.140, 1.979, 1.362); force (-50.1, -36.6, -90.3)
H16: at (1.255, 1.196, 0.709); force (-4.5, -13.0, 29.7)
H17: at (2.103, 2.573, 1.348); force (-53.6, -108.9, 88.7)
H18: at (2.528, 0.927, 1.814); force (149.7, -107.3, 46.2)
H19: at (-0.705, -0.300, 3.788); force (-144.7, -14.2, 140.4)
H20: at (0.786, -0.889, 3.207); force (98.9, -38.1, 42.3)
H21: at (-1.527, -0.468, 1.589); force (-219.7, 41.0, -66.3)
H22: at (-1.622, -1.949, -0.188); force (-125.4, 11.9, -7.7)
H23: at (-0.225, -2.864, -0.647); force (5.0, 17.5, 26.7)
H24: at (-0.762, 1.543, -2.513); force (50.0, 66.2, -77.4)
H25: at (-0.417, 1.404, -0.774); force (-44.2, 23.2, -23.0)
H26: at (-2.027, 0.930, -1.542); force (74.4, -17.2, 36.9)
H27: at (2.154, -0.272, -1.264); force (-67.2, -64.4, -102.4)
H28: at (2.039, -1.597, -2.292); force (289.2, -615.1, -102.0)
H29: at (1.909, -0.047, -3.021); force (-41.1, -83.1, 66.0)
H30: at (-0.818, -0.990, -4.288); force (-8.5, -71.3, 78.9)
H31: at (-2.097, -1.635, -3.254); force (-32.1, -45.3, 11.0)
H32: at (-0.541, -2.548, -3.464); force (9.7, -150.3, -49.7)

N#Cc1cc(CO)on1

Energy above the relaxed shape: 24.1 kJ/mol

N1: at (0.187, 3.861, 1.706); force (144.9, 539.0, 207.1)
C2: at (-0.051, 2.842, 1.337); force (-175.3, -492.1, -197.4)
C3: at (-0.412, 1.582, 0.784); force (153.2, 10.0, 13.9)
C4: at (0.514, 0.664, 0.218); force (-59.7, -80.2, -14.7)
C5: at (-0.322, -0.369, -0.099); force (144.7, -55.0, -96.2)
C6: at (-0.066, -1.697, -0.763); force (33.5, -36.3, 125.5)
O7: at (1.326, -1.779, -1.039); force (-47.0, 83.4, 38.4)
O8: at (-1.576, -0.097, 0.187); force (-68.8, 38.1, 63.8)
N9: at (-1.633, 1.155, 0.807); force (-102.1, -24.2, -23.1)
H10: at (1.580, 0.697, 0.068); force (-18.1, 18.2, 10.7)
H11: at (-0.400, -2.503, -0.063); force (29.1, 50.9, -40.3)
H12: at (-0.670, -1.784, -1.643); force (-30.1, 6.4, -64.0)
H13: at (1.536, -2.617, -1.424); force (-4.1, -58.2, -23.7)

COC(C[S@@](C)=O)(OC)C(F)F

Energy above the relaxed shape: 474.1 kJ/mol

C1: at (-2.075, 0.033, -0.813); force (-1042.8, 145.1, 1483.7)
O2: at (-1.466, -0.531, 0.313); force (367.2, 54.1, 57.2)
C3: at (-0.148, 0.082, 0.502); force (-390.0, 252.9, 565.6)
C4: at (0.700, 0.107, -0.626); force (483.1, -109.6, -35.0)
S5: at (0.710, -1.423, -1.489); force (232.7, -432.8, 266.3)
C6: at (2.012, -1.006, -2.625); force (-320.2, -240.5, -403.5)
O7: at (1.456, -2.524, -0.403); force (-221.9, 321.4, -307.5)
O8: at (-0.331, 1.547, 0.832); force (36.4, -146.7, -98.9)
C9: at (-1.089, 1.968, 1.991); force (26.0, -627.3, 5.2)
C10: at (0.451, -0.642, 1.779); force (28.6, 123.3, -2.6)
F11: at (-0.412, -0.652, 2.871); force (104.2, -12.9, -175.7)
F12: at (1.600, 0.145, 2.247); force (-219.8, -210.6, -129.6)
H13: at (-3.154, -0.512, -0.555); force (213.5, 154.8, -175.4)
H14: at (-1.746, -0.189, -1.566); force (608.5, -426.6, -1390.3)
H15: at (-2.241, 1.060, -0.669); force (-1.1, 138.2, -2.9)
H16: at (1.826, 0.221, -0.306); force (-207.5, 7.3, -32.9)
H17: at (0.501, 0.825, -1.346); force (-67.2, 164.7, -101.6)
H18: at (1.602, -0.145, -3.246); force (68.1, -112.5, 44.8)
H19: at (2.889, -0.783, -2.184); force (270.0, 70.5, 166.9)
H20: at (2.146, -2.034, -3.304); force (-33.7, 281.4, 159.7)
H21: at (-1.997, 1.312, 2.101); force (45.5, 83.0, -32.6)
H22: at (-0.533, 1.746, 2.881); force (43.9, 55.3, 45.2)
H23: at (-1.303, 2.907, 1.796); force (-98.5, 429.4, -46.8)
H24: at (0.647, -1.653, 1.345); force (74.9, 38.0, 140.6)

C=C[C@@H](OC/C=C/C(=O)O)P(C)C

Energy above the relaxed shape: 51.0 kJ/mol

C1: at (-3.013, 1.299, -1.836); force (250.7, -25.1, 6.5)
C2: at (-1.721, 0.902, -1.659); force (-181.0, 11.0, -50.0)
C3: at (-0.897, 1.243, -0.489); force (20.4, -33.2, 126.9)
O4: at (-0.321, 0.045, 0.123); force (4.4, 114.5, -81.0)
C5: at (-1.285, -0.746, 0.749); force (133.3, -60.8, -15.2)
C6: at (-0.607, -1.926, 1.360); force (6.8, -21.9, -48.2)
C7: at (0.706, -2.192, 1.244); force (-143.1, -40.4, 56.6)
C8: at (1.264, -3.397, 1.841); force (-395.8, -266.1, 262.3)
O9: at (0.611, -4.270, 2.504); force (166.9, 248.8, -194.6)
O10: at (2.530, -3.515, 1.668); force (243.7, 12.4, -66.6)
P11: at (0.448, 2.456, -0.917); force (-12.6, -7.7, -49.7)
C12: at (1.527, 1.339, -1.912); force (-153.6, 32.5, -121.7)
C13: at (1.387, 2.459, 0.640); force (-18.0, -74.3, 25.8)
H14: at (-3.496, 1.140, -2.765); force (-50.7, -34.8, -53.5)
H15: at (-3.449, 1.969, -1.143); force (-53.6, 41.2, 64.2)
H16: at (-1.260, 0.264, -2.387); force (18.8, -17.8, -35.3)
H17: at (-1.564, 1.728, 0.252); force (36.1, -2.6, -8.6)
H18: at (-2.042, -1.052, 0.052); force (-54.9, -34.1, -39.0)
H19: at (-1.744, -0.197, 1.525); force (-82.3, 74.8, 103.4)
H20: at (-1.278, -2.623, 1.853); force (30.3, -6.4, 15.1)
H21: at (1.374, -1.566, 0.730); force (57.6, 76.8, -54.7)
H22: at (2.807, -4.340, 2.070); force (2.5, -27.3, 19.9)
H23: at (1.075, 1.161, -2.923); force (20.2, 4.9, 91.6)
H24: at (1.729, 0.415, -1.434); force (11.5, -84.4, 46.2)
H25: at (2.427, 1.847, -2.114); force (117.4, 63.6, -9.3)
H26: at (1.662, 1.427, 0.900); force (-20.3, 34.6, 21.1)
H27: at (0.800, 2.940, 1.420); force (-0.4, -17.9, 9.1)
H28: at (2.293, 3.021, 0.529); force (45.5, 39.5, -21.0)

O=C(CC1CC1)/N=C\F

Energy above the relaxed shape: 294.0 kJ/mol

O1: at (1.383, 0.544, -1.594); force (113.6, -173.6, 441.8)
C2: at (1.468, 0.113, -0.388); force (116.7, 350.8, -371.2)
C3: at (0.385, -0.522, 0.270); force (-255.1, -548.7, 87.5)
C4: at (-0.829, -0.824, -0.645); force (-236.7, 88.9, 103.2)
C5: at (-2.316, -1.022, -0.126); force (899.4, 662.2, 875.9)
C6: at (-2.058, 0.264, -0.670); force (281.5, 102.3, -383.6)
N7: at (2.601, 0.377, 0.515); force (-173.1, -101.9, -216.4)
C8: at (2.547, 1.474, 1.104); force (524.5, -208.0, 55.3)
F9: at (1.717, 2.389, 1.013); force (-335.7, 290.5, -34.8)
H10: at (0.808, -1.614, 0.688); force (-79.3, 251.6, -91.4)
H11: at (0.022, -0.069, 1.180); force (27.2, 56.3, 27.1)
H12: at (-0.672, -1.435, -1.505); force (35.0, 31.1, -63.5)
H13: at (-2.894, -1.621, -0.453); force (-684.8, -731.8, -429.2)
H14: at (-2.250, -0.957, 1.031); force (-65.5, -55.6, -178.4)
H15: at (-2.296, 0.340, -1.771); force (-12.4, 58.2, 145.2)
H16: at (-1.743, 1.198, -0.155); force (-87.6, -94.6, -21.7)
H17: at (3.489, 1.744, 1.599); force (-67.8, 22.1, 54.1)

C=C[C@@H](O/C=C\C#N)c1ccc(OC)cc1

Energy above the relaxed shape: 48.1 kJ/mol

C1: at (-1.540, -3.020, 1.817); force (378.9, 17.7, -215.6)
C2: at (-0.566, -2.654, 0.889); force (-152.2, -118.4, 275.8)
C3: at (-0.731, -1.659, -0.177); force (0.1, 79.4, 5.0)
O4: at (-2.087, -1.190, -0.085); force (-14.7, 32.6, -68.0)
C5: at (-2.456, -0.335, -1.060); force (143.0, 21.9, -115.8)
C6: at (-3.701, 0.156, -1.157); force (47.4, 12.8, -27.2)
C7: at (-4.679, -0.183, -0.200); force (20.8, 22.8, -42.5)
N8: at (-5.493, -0.431, 0.574); force (-70.1, -26.4, 69.9)
C9: at (0.240, -0.503, -0.074); force (-44.7, 45.5, 194.0)
C10: at (1.232, -0.271, -0.993); force (-69.0, -109.0, -77.8)
C11: at (2.128, 0.758, -0.830); force (121.1, 99.1, -75.9)
C12: at (2.028, 1.618, 0.254); force (24.3, -81.7, -48.5)
O13: at (2.847, 2.652, 0.477); force (113.7, 97.7, -35.8)
C14: at (3.887, 2.938, -0.496); force (-144.3, -214.2, -4.2)
C15: at (1.058, 1.374, 1.222); force (-9.7, 71.7, 41.8)
C16: at (0.169, 0.349, 1.093); force (-4.2, -112.7, -160.4)
H17: at (-2.467, -2.571, 1.744); force (-171.6, 49.4, 19.6)
H18: at (-1.259, -3.757, 2.557); force (-31.6, 10.9, 4.9)
H19: at (0.423, -3.078, 0.989); force (6.0, -6.4, -14.3)
H20: at (-0.548, -2.158, -1.116); force (-21.3, -12.7, -65.3)
H21: at (-1.649, -0.040, -1.826); force (-131.1, -48.1, 126.6)
H22: at (-3.942, 0.843, -1.959); force (0.2, -16.0, 19.2)
H23: at (1.268, -0.912, -1.889); force (16.8, 35.7, 47.4)
H24: at (2.896, 0.926, -1.597); force (-41.7, -11.7, 42.8)
H25: at (3.465, 3.127, -1.468); force (-31.1, 14.8, -35.0)
H26: at (4.581, 2.108, -0.591); force (-3.2, -24.7, 12.1)
H27: at (4.417, 3.757, -0.172); force (81.4, 179.2, 91.6)
H28: at (1.010, 2.065, 2.048); force (-2.7, -1.0, 18.1)
H29: at (-0.606, 0.188, 1.819); force (-10.2, -8.2, 17.5)